Conformers, calculated (isolated molecules, atoms numbered as in the SMILES, hydrogens last, ±0.4 kJ/mol)

CCC/C(C)=N/C:

{"conformer": "1", "shape": "C1-C2-C3-C4 180°; C2-C3-C4-C5 -179°", "relative_energy_kj_per_mol": 0.00}
{"conformer": "2", "shape": "C1-C2-C3-C4 -64°; C2-C3-C4-C5 -65°", "relative_energy_kj_per_mol": 0.95}
{"conformer": "3", "shape": "C1-C2-C3-C4 178°; C2-C3-C4-C5 -68°", "relative_energy_kj_per_mol": 0.97}
{"conformer": "4", "shape": "C1-C2-C3-C4 61°; C2-C3-C4-C5 -92°", "relative_energy_kj_per_mol": 5.60}

CCC/C(C)=N\C:

{"conformer": "1", "shape": "C1-C2-C3-C4 180°; C2-C3-C4-C5 -86°", "relative_energy_kj_per_mol": 0.00}
{"conformer": "2", "shape": "C1-C2-C3-C4 59°; C2-C3-C4-C5 -106°", "relative_energy_kj_per_mol": 1.02}
{"conformer": "3", "shape": "C1-C2-C3-C4 -62°; C2-C3-C4-C5 -66°", "relative_energy_kj_per_mol": 1.03}

CCC/C(CC(C)=O)=N/C:

{"conformer": "1", "shape": "C1-C2-C3-C4 71°; C2-C3-C4-C5 -169°; C3-C4-C5-C6 109°; C4-C5-C6-C7 -57°", "relative_energy_kj_per_mol": 0.00}
{"conformer": "2", "shape": "C1-C2-C3-C4 -179°; C2-C3-C4-C5 -178°; C3-C4-C5-C6 113°; C4-C5-C6-C7 -50°", "relative_energy_kj_per_mol": 0.36}
{"conformer": "3", "shape": "C1-C2-C3-C4 -59°; C2-C3-C4-C5 -72°; C3-C4-C5-C6 -80°; C4-C5-C6-C7 -78°", "relative_energy_kj_per_mol": 1.83}
{"conformer": "4", "shape": "C1-C2-C3-C4 180°; C2-C3-C4-C5 -80°; C3-C4-C5-C6 -73°; C4-C5-C6-C7 -73°", "relative_energy_kj_per_mol": 1.95}
{"conformer": "5", "shape": "C1-C2-C3-C4 180°; C2-C3-C4-C5 -69°; C3-C4-C5-C6 123°; C4-C5-C6-C7 -46°", "relative_energy_kj_per_mol": 2.53}